**Tautomers, calculated (gas phase, 298.15 K, from a machine-learned potential, ±0.3 kcal/mol)**

tautomer A: tautomer B; ΔH (A to B) (kcal/mol); ΔG (A to B) (kcal/mol); B at equilibrium (%)
CC(=O)C#[N+][O-]: C=C(O)C#[N+][O-]; 10.8; 11.5; <1
O=C(O)CC#[N+][O-]: [O-][N+]#CC=C(O)O; 15.2; 15.6; <1
CC(=O)C(Cl)Cl: CC(O)=C(Cl)Cl; 7.5; 8.2; <1
CC(=O)C(Cl)Cl: C=C(O)C(Cl)Cl; 10.8; 11.1; <1
CC(=O)NC(Cl)Cl: CC(O)=NC(Cl)Cl; 10.9; 11.7; <1
CC(=O)NC(Cl)Cl: C=C(O)NC(Cl)Cl; 23.1; 24.2; <1
CC(=O)OC(Cl)Cl: C=C(O)OC(Cl)Cl; 25.8; 26.5; <1
O=CC(Cl)Cl: OC=C(Cl)Cl; 5.6; 6.1; <1
O=[N+]([O-])C(Cl)Cl: [O-][N+](O)=C(Cl)Cl; 12.9; 12.9; <1
C#CCCC=C=O: C#CCCC#CO; 30.0; 28.7; <1